Reaction energies, computed (isolated molecules, 298.15 K, from a machine-learned potential, ±2 kJ/mol)

| reaction | reaction enthalpy (kJ/mol) | Gibbs energy of reaction (kJ/mol) |
| --- | --- | --- |
| CN(C)CSCO ⇌ CN(C)CSC=O + [H][H] | 48.6 | 10.6 |
| CN(C)CSCO + ClCl ⇌ CN(CCl)CSCO + Cl | -134.1 | -135.3 |